Deprotonation enthalpies (calculated, gas phase, 298.15 K, ±0.02 eV):

**CC(=O)NC1CCC(=O)C(Br)C1**

| ion formed | atom | deprotonation enthalpy (eV) |
| --- | --- | --- |
| CC(=O)[N-]C1CCC(=O)C(Br)C1 | N | 15.091 |
| CC(=O)NC1CCC(=O)[C-](Br)C1 | C | 15.104 |
| CC(=O)NC1C[CH-]C(=O)C(Br)C1 | C | 15.405 |
| [CH2-]C(=O)NC1CCC(=O)C(Br)C1 | C | 15.905 |

**C=CCC(=NO)C(F)F**

| ion formed | atom | deprotonation enthalpy (eV) |
| --- | --- | --- |
| C=CCC(=N[O-])C(F)F | O | 15.016 |